Acidities of O=C(C=C(O)Br)Cc1ccco1 (computed, gas phase, 298.15 K, from a machine-learned potential, ±2 kJ/mol)

ion formed: atom; deprotonation enthalpy (kJ/mol)
- O=C(C=C([O-])Br)Cc1ccco1: O; 1321